Calculated conformers (isolated molecules, atoms numbered as in the SMILES, hydrogens last, machine-learned potential, ±0.004 eV)

C=CCN(C)[C@@H]1CC[C@@H]2C[C@H](C)SC[C@H]2C1:

conformer: shape | energy above the lowest (eV)
1: C1-C2-C3-N4 -128°; C2-C3-N4-C5 -171°; C3-N4-C6-C7 -175° | 0.000
2: C1-C2-C3-N4 127°; C2-C3-N4-C5 166°; C3-N4-C6-C7 -79° | 0.007
3: C1-C2-C3-N4 127°; C2-C3-N4-C5 -69°; C3-N4-C6-C7 -174° | 0.013
4: C1-C2-C3-N4 -128°; C2-C3-N4-C5 68°; C3-N4-C6-C7 -78° | 0.018
5: C1-C2-C3-N4 123°; C2-C3-N4-C5 70°; C3-N4-C6-C7 -56° | 0.044

C=C[C@@H](CC(F)F)OC(C)=O:

1: C1-C2-C3-C4 117°; C2-C3-C4-C5 180°; C3-C4-C5-F6 167°; C2-C3-O8-C9 145°; C3-O8-C9-C10 178° | 0.000
2: C1-C2-C3-C4 123°; C2-C3-C4-C5 -65°; C3-C4-C5-F6 -62°; C2-C3-O8-C9 84°; C3-O8-C9-C10 -177° | 0.003
3: C1-C2-C3-C4 114°; C2-C3-C4-C5 -63°; C3-C4-C5-F6 -179°; C2-C3-O8-C9 155°; C3-O8-C9-C10 -179° | 0.016
4: C1-C2-C3-C4 -121°; C2-C3-C4-C5 68°; C3-C4-C5-F6 79°; C2-C3-O8-C9 162°; C3-O8-C9-C10 175° | 0.019
5: C1-C2-C3-C4 7°; C2-C3-C4-C5 -180°; C3-C4-C5-F6 168°; C2-C3-O8-C9 142°; C3-O8-C9-C10 176° | 0.021

O=S(=O)(Nc1ccnnn1)C1CCCC1:

1: O1-S2-N4-C5 -51°; S2-N4-C5-C6 32°; O1-S2-C11-C12 172° | 0.000
2: O1-S2-N4-C5 -179°; S2-N4-C5-C6 -30°; O1-S2-C11-C12 46° | 0.008
3: O1-S2-N4-C5 -164°; S2-N4-C5-C6 32°; O1-S2-C11-C12 -179° | 0.028
4: O1-S2-N4-C5 -168°; S2-N4-C5-C6 33°; O1-S2-C11-C12 64° | 0.047

CP(C)[C@@H]1C[C@@H](O)C[C@@H]1C(C)(C)C:

1: C1-P2-C4-C5 41°; C5-C6-O7-H24 -180°; C8-C9-C10-C11 -170° | 0.000
2: C1-P2-C4-C5 39°; C5-C6-O7-H24 57°; C8-C9-C10-C11 -48° | 0.040
3: C1-P2-C4-C5 -162°; C5-C6-O7-H24 64°; C8-C9-C10-C11 -71° | 0.074
4: C1-P2-C4-C5 38°; C5-C6-O7-H24 170°; C8-C9-C10-C11 59° | 0.132
5: C1-P2-C4-C5 -68°; C5-C6-O7-H24 66°; C8-C9-C10-C11 177° | 0.189

CP(C)[C@@H]1C[C@@H](O)C[C@H]1C(C)(C)C:

1: C1-P2-C4-C5 -71°; C5-C6-O7-H24 -174°; C8-C9-C10-C11 65° | 0.000
2: C1-P2-C4-C5 -60°; C5-C6-O7-H24 60°; C8-C9-C10-C11 -58° | 0.024
3: C1-P2-C4-C5 -49°; C5-C6-O7-H24 65°; C8-C9-C10-C11 57° | 0.068
4: C1-P2-C4-C5 79°; C5-C6-O7-H24 -68°; C8-C9-C10-C11 -56° | 0.071

CP(C)[C@@H]1C[C@H](O)C[C@H]1C(C)(C)C:

1: C1-P2-C4-C5 -172°; C5-C6-O7-H24 -50°; C8-C9-C10-C11 -56° | 0.000
2: C1-P2-C4-C5 53°; C5-C6-O7-H24 68°; C8-C9-C10-C11 -66° | 0.103
3: C1-P2-C4-C5 -166°; C5-C6-O7-H24 69°; C8-C9-C10-C11 -65° | 0.133